Enthalpies of isomers (calculated, gas phase, 298.15 K):

**C15H17N5O3 (±0.014 eV)**

isomer,enthalpy above the lowest of these (eV)
COc1ccc([C@H](NC(C)=O)N[C@H]2Cc3cnnnc3O2)cc1,0.060
COc1ccc([C@H](NC(C)=O)N[C@@H]2Cc3cnnnc3O2)cc1,0.000

**C9H19NO4S (±0.03 eV)**

isomer,enthalpy above the lowest of these (eV)
CS(=O)(=O)[C@]1(COCCO)CCCCN1,0.666
COC(=O)CC[C@H](CS(C)(=O)=O)N(C)C,0.264
CC(C)(C)CO[C@]1(S(N)(=O)=O)CCCO1,0.000

**C9H18OS (±0.009 eV)**

isomer,enthalpy above the lowest of these (eV)
CO[C@]1(C)CCCC[C@H]1SC,0.012
CO[C@]1(C)CCCC[C@@H]1SC,0.000

**C10H13BO3 (±0.01 eV)**

isomer,enthalpy above the lowest of these (eV)
OCCc1cccc(/C=C/B(O)O)c1,0.036
OCCc1cccc(/C=C\B(O)O)c1,0.000

**C6H6ClNO4 (±0.01 eV)**

isomer,enthalpy above the lowest of these (eV)
O=C(O)C[C@H]1C(=O)NC(=O)[C@H]1Cl,0.039
O=C(O)C[C@H]1C(=O)NC(=O)[C@@H]1Cl,0.000

**C16H17N (±0.012 eV)**

isomer,enthalpy above the lowest of these (eV)
CC(C)/C=C/C=C\C=C/c1ccc(C#N)cc1,0.176
CC(C)/C=C/C=C/C=C\c1ccc(C#N)cc1,0.106
CC(C)/C=C/C=C\C=C\c1ccc(C#N)cc1,0.063
CC(C)/C=C/C=C/C=C/c1ccc(C#N)cc1,0.000

**C6H5NS (±0.016 eV)**

isomer,enthalpy above the lowest of these (eV)
C#CCc1cncs1,1.738
C#Cc1cscc1N,1.526
C#Cc1csc(C)n1,1.436
CC#Cc1cncs1,1.426
Cc1cscc1C#N,0.000

**C10H11N3O2S (±0.011 eV)**

isomer,enthalpy above the lowest of these (eV)
NS(=O)(=O)[C@H]1CC[C@@H]1C#Cc1cccnn1,0.090
NS(=O)(=O)[C@H]1CC[C@H]1C#Cc1cccnn1,0.000